Computed conformers (isolated molecules, atoms numbered as in the SMILES, hydrogens last, ±0.1 kcal/mol)

C=CC[C@@](O)(C[C@H]1CO1)OC:

conformer	shape	ΔE (kcal/mol)
1	C1-C2-C3-C4 -106°; C2-C3-C4-O5 58°; C3-C4-O5-H17 -43°; C3-C4-C6-C7 63°; C4-C6-C7-C8 -152°	0.00
2	C1-C2-C3-C4 -124°; C2-C3-C4-O5 -62°; C3-C4-O5-H17 164°; C3-C4-C6-C7 -174°; C4-C6-C7-C8 -37°; hydrogen bond O5-H···O9 1.86 Å	0.04
3	C1-C2-C3-C4 124°; C2-C3-C4-O5 -180°; C3-C4-O5-H17 90°; C3-C4-C6-C7 -53°; C4-C6-C7-C8 -128°; hydrogen bond O5-H···O9 1.98 Å	1.56
4	C1-C2-C3-C4 127°; C2-C3-C4-O5 179°; C3-C4-O5-H17 -55°; C3-C4-C6-C7 -58°; C4-C6-C7-C8 106°	1.91
5	C1-C2-C3-C4 123°; C2-C3-C4-O5 175°; C3-C4-O5-H17 172°; C3-C4-C6-C7 -178°; C4-C6-C7-C8 93°	1.92

CS/C(=C/[Si](C)(C)C)C1CC1:

conformer	shape	ΔE (kcal/mol)
1	C1-S2-C3-C4 -1°; C3-C4-Si5-C6 -40°; S2-C3-C9-C10 42°	0.00
2	C1-S2-C3-C4 135°; C3-C4-Si5-C6 40°; S2-C3-C9-C10 -103°	2.58
3	C1-S2-C3-C4 -155°; C3-C4-Si5-C6 -95°; S2-C3-C9-C10 -153°	3.24

NC(=O)C/N=C\C[N+](=O)[O-]:

conformer	shape	ΔE (kcal/mol)
1	H11-N1-C2-O3 -1°; N1-C2-C4-N5 -3°; C2-C4-N5-C6 -175°; N5-C6-C7-N8 -173°; C6-C7-N8-O9 124°	0.00
2	H11-N1-C2-O3 -3°; N1-C2-C4-N5 -139°; C2-C4-N5-C6 -74°; N5-C6-C7-N8 -135°; C6-C7-N8-O9 -68°	1.04

OB(O)c1c[nH]cn1:

conformer	shape	ΔE (kcal/mol)
1	H9-O1-B2-O3 0°; O1-B2-O3-H10 -180°; O1-B2-C4-C5 0°	0.00
2	H9-O1-B2-O3 180°; O1-B2-O3-H10 180°; O1-B2-C4-C5 0°	3.08
3	H9-O1-B2-O3 -180°; O1-B2-O3-H10 0°; O1-B2-C4-C5 2°	6.45

COC[C@@H](C)c1nccc(O)c1C#N:

conformer	shape	ΔE (kcal/mol)
1	C1-O2-C3-C4 -180°; O2-C3-C4-C5 178°; C3-C4-C6-N7 -68°; C9-C10-O11-H26 179°	0.00
2	C1-O2-C3-C4 -178°; O2-C3-C4-C5 66°; C3-C4-C6-N7 -37°; C9-C10-O11-H26 -180°	0.88
3	C1-O2-C3-C4 72°; O2-C3-C4-C5 57°; C3-C4-C6-N7 -70°; C9-C10-O11-H26 180°	1.61
4	C1-O2-C3-C4 179°; O2-C3-C4-C5 -171°; C3-C4-C6-N7 133°; C9-C10-O11-H26 -180°	2.00
5	C1-O2-C3-C4 -179°; O2-C3-C4-C5 62°; C3-C4-C6-N7 114°; C9-C10-O11-H26 180°	2.34

FC(F)(F)[N@@]1C[C@H]1[C@H]1CO1:

conformer	shape	ΔE (kcal/mol)
1	F1-C2-N5-C6 94°; C6-C7-C8-C9 173°	0.00
2	F1-C2-N5-C6 -148°; C6-C7-C8-C9 -78°	0.75